**Calculated conformers of CP(C)[C@H]1CCC=C1[C@H]1CO1 (gas phase, atoms numbered as in the SMILES, hydrogens last, machine-learned potential, ±0.1 kcal/mol)**

| conformer | shape | energy above the lowest (kcal/mol) |
| --- | --- | --- |
| 1 | C1-P2-C4-C5 60°; C7-C8-C9-C10 -70° | 0.00 |
| 2 | C1-P2-C4-C5 176°; C7-C8-C9-C10 13° | 0.97 |
| 3 | C1-P2-C4-C5 173°; C7-C8-C9-C10 18° | 1.07 |